# Acidities, calculated (gas phase, 298.15 K, ±2 kJ/mol)

## CC(=O)Nc1cc(C=O)ccc1C(N)=O

{"ion_formed": "CC(=O)[N-]c1cc(C=O)ccc1C(N)=O", "atom": "N", "deprotonation_enthalpy_kj_per_mol": 1386}
{"ion_formed": "CC(=O)Nc1cc(C=O)ccc1C([NH-])=O", "atom": "N", "deprotonation_enthalpy_kj_per_mol": 1402}
{"ion_formed": "[CH2-]C(=O)Nc1cc(C=O)ccc1C(N)=O", "atom": "C", "deprotonation_enthalpy_kj_per_mol": 1506}

## CC(=O)Nc1cc(C)ccn1

{"ion_formed": "CC(=O)[N-]c1cc(C)ccn1", "atom": "N", "deprotonation_enthalpy_kj_per_mol": 1473}
{"ion_formed": "[CH2-]C(=O)Nc1cc(C)ccn1", "atom": "C", "deprotonation_enthalpy_kj_per_mol": 1530}

## CC(C)CNC(=O)CC#N

{"ion_formed": "CC(C)CNC(=O)[CH-]C#N", "atom": "C", "deprotonation_enthalpy_kj_per_mol": 1441}
{"ion_formed": "CC(C)C[N-]C(=O)CC#N", "atom": "N", "deprotonation_enthalpy_kj_per_mol": 1455}

## CS(=O)(=O)C(N)C(=O)OCC(=O)O

{"ion_formed": "CS(=O)(=O)C(N)C(=O)OCC(=O)[O-]", "atom": "O", "deprotonation_enthalpy_kj_per_mol": 1358}
{"ion_formed": "CS(=O)(=O)[C-](N)C(=O)OCC(=O)O", "atom": "C", "deprotonation_enthalpy_kj_per_mol": 1389}
{"ion_formed": "[CH2-]S(=O)(=O)C(N)C(=O)OCC(=O)O", "atom": "C", "deprotonation_enthalpy_kj_per_mol": 1438}
{"ion_formed": "CS(=O)(=O)C(N)C(=O)O[CH-]C(=O)O", "atom": "C", "deprotonation_enthalpy_kj_per_mol": 1464}

## O=C(CC(F)(F)F)OCF

{"ion_formed": "O=C([CH-]C(F)(F)F)OCF", "atom": "C", "deprotonation_enthalpy_kj_per_mol": 1445}

## SC=Cc1ccncc1

{"ion_formed": "[S-]C=Cc1ccncc1", "atom": "S", "deprotonation_enthalpy_kj_per_mol": 1381}